# Calculated tautomers (gas phase, 298.15 K, ±0.4 kcal/mol)

tautomer A: tautomer B, ΔH (A to B) (kcal/mol), ΔG (A to B) (kcal/mol)
c1nc2c([nH]1)CCCN2: c1nc2c([nH]1)NCCC2, 2.6, 2.5
NC(=O)N=C(N)S: NC(=O)NC(N)=S, -8.8, -7.4
N=C(O)N=C(N)S: NC(=O)NC(N)=S, -22.4, -22.4
N=C(S)N=C(N)O: NC(=O)NC(N)=S, -16.9, -16.9
N=C(O)NC(=N)S: NC(=O)NC(N)=S, -25.8, -25.3
C#CCC1C=CC(C(C)=O)=CC1: C#CCC1C=CC(C(C)=O)C=C1, 5.1, 4.7
C#CCC1C=CC(=C(C)O)C=C1: C#CCC1C=CC(C(C)=O)C=C1, -2.1, -2.2
C#CCC1C=CC(C(=C)O)=CC1: C#CCC1C=CC(C(C)=O)C=C1, -7.1, -7.9
C#CCC1C=CC(C(=C)O)C=C1: C#CCC1C=CC(C(C)=O)C=C1, -9.0, -10.1